One bond to hydrogen stretched or pressed: calculated positions (Å) and forces (eV/Å, ±0.009); atoms in the order of the SMILES, hydrogens last

| molecule | bond | relaxed length (Å) | length (Å) | force on H, away from its neighbour (eV/Å) | energy above the relaxed shape (eV) |
| --- | --- | --- | --- | --- | --- |
| CSC[C@@H](Cc1ccccc1)N=O | C10–H25 | 1.082 | 0.995 | 3.879 | 0.154 |

# CSC[C@@H](Cc1ccccc1)N=O

C1: at (1.116, 3.554, -1.387); force (-0.013, 0.003, -0.015)
S2: at (1.682, 2.018, -0.637); force (0.020, -0.005, -0.004)
C3: at (0.274, 1.654, 0.431); force (-0.022, 0.038, 0.004)
C4: at (-0.960, 1.202, -0.324); force (0.004, 0.012, 0.006)
C5: at (-0.809, -0.118, -1.097); force (0.003, -0.016, -0.002)
C6: at (-0.327, -1.260, -0.242); force (0.048, 0.031, -0.054)
C7: at (-1.213, -1.973, 0.566); force (-0.016, -0.003, 0.015)
C8: at (-0.759, -3.008, 1.375); force (0.003, -0.039, 0.038)
C9: at (0.590, -3.347, 1.386); force (-0.081, 0.053, -0.030)
C10: at (1.480, -2.647, 0.579); force (-3.603, 0.898, 0.008)
C11: at (1.024, -1.611, -0.229); force (-0.127, -0.022, 0.052)
N12: at (-2.169, 1.043, 0.547); force (-0.005, -0.005, -0.038)
O13: at (-1.965, 1.204, 1.725); force (0.006, 0.006, 0.034)
H14: at (0.885, 4.292, -0.620); force (-0.001, -0.011, -0.005)
H15: at (1.936, 3.924, -1.998); force (-0.004, 0.001, 0.005)
H16: at (0.250, 3.400, -2.028); force (0.010, 0.005, 0.012)
H17: at (0.608, 0.872, 1.111); force (0.002, -0.019, 0.009)
H18: at (0.051, 2.533, 1.035); force (0.004, -0.014, -0.012)
H19: at (-1.284, 1.962, -1.042); force (-0.001, -0.003, 0.006)
H20: at (-1.776, -0.360, -1.537); force (-0.007, 0.004, -0.003)
H21: at (-0.105, 0.057, -1.910); force (-0.007, 0.000, 0.007)
H22: at (-2.264, -1.716, 0.561); force (-0.003, 0.003, -0.001)
H23: at (-1.458, -3.550, 1.997); force (-0.002, 0.006, -0.012)
H24: at (0.943, -4.152, 2.014); force (0.005, -0.004, 0.001)
H25: at (2.446, -2.886, 0.577); force (3.765, -0.935, -0.007)
H26: at (1.718, -1.067, -0.856); force (0.023, 0.015, -0.016)